Computed proton affinities (isolated molecules, 298.15 K, ±2 kJ/mol)

CSc1cccc(NC(=O)Cc2ccccc2)c1

ion formed	atom	proton affinity (kJ/mol)
CSc1cccc(NC(=[OH+])Cc2ccccc2)c1	O	906
C[SH+]c1cccc(NC(=O)Cc2ccccc2)c1	S	865

Cc1cccc(NC(=O)CC#N)c1

ion formed	atom	proton affinity (kJ/mol)
Cc1cccc(NC(=[OH+])CC#N)c1	O	861
Cc1cccc(NC(=O)CC#[NH+])c1	N	789

Cc1cccc(NC(=O)CC(C)C)c1

ion formed	atom	proton affinity (kJ/mol)
Cc1cccc(NC(=[OH+])CC(C)C)c1	O	906

Cc1cccc(NC(=O)CC(F)(F)F)c1

ion formed	atom	proton affinity (kJ/mol)
Cc1cccc(NC(=[OH+])CC(F)(F)F)c1	O	863